Geometry (computed, isolated molecules, Å, at the energy minimum):

26
C8H15ClO2
H -1.933 0.501 -3.104
H -0.939 0.727 2.101
H -1.319 -0.659 0.379
H 0.864 -0.318 -0.785
O 0.696 -0.573 2.277
C -3.161 0.979 -0.777
H -1.292 1.960 -1.136
H 4.284 -1.910 1.385
C 2.785 -0.362 1.182
C -0.951 0.362 0.214
C -1.656 0.935 -1.009
H -3.665 1.420 -1.637
C -1.339 0.135 -2.268
C 0.561 0.311 0.056
H -0.291 0.203 -2.556
H 0.954 1.313 -0.145
O -1.290 1.177 1.326
H 3.164 0.027 0.238
H -3.551 -0.032 -0.643
H -1.585 -0.920 -2.124
C 1.274 -0.231 1.264
H 2.774 -2.216 2.276
H 3.208 0.227 1.999
C 3.205 -1.804 1.369
H -3.407 1.559 0.108
Cl 2.611 -2.809 0.011
SMILES: CC(C)[C@H](O)CC(=O)CCCl